Calculated geometry (isolated molecules, Å, at the energy minimum):

18
C5H9BrO2S
C 0.5710 0.8504 2.6518
H -0.9376 -0.2460 -2.8278
O -0.5502 -2.4411 -0.8330
C 0.9034 0.0945 0.1247
S -0.2023 1.1759 1.0656
H -2.3829 -1.7542 -1.2854
H 1.5864 1.2428 2.6495
H 0.7659 -0.9091 0.5310
Br 1.0974 1.7879 -2.1628
O -1.5235 0.4935 1.0916
C -1.2960 -1.5812 -1.2376
H 1.9256 0.4320 0.2955
H 1.2704 -0.6462 -1.8321
C -0.8380 -0.2369 -1.7389
C 0.6016 0.0703 -1.3642
H 0.5585 -0.2217 2.8380
H -0.0262 1.3677 3.3979
H -1.5236 0.5214 -1.3639

Structure: C[S@](=O)C[C@H](Br)CC=O